Calculated vibrations (isolated molecules, harmonic)

**CC[C@@]1(B(O)O/C=C/[C@H]2CCC[C@](CO)(C(N)=O)C2)CCCNC1, C17H31BN2O4**

Frequencies (harmonic, cm-1): 9, 20, 28, 34, 54, 59, 73, 83, 98, 100, 151, 160, 166, 183, 192, 216, 230, 241, 254, 263, 266, 287, 295, 316, 332, 345, 357, 371, 384, 408, 415, 429, 440, 447, 460, 485, 501, 532, 566, 579, 597, 634, 642, 664, 688, 701, 713, 775, 786, 794, 817, 834, 840, 864, 877, 893, 900, 919, 930, 944, 958, 969, 978, 981, 1002, 1013, 1021, 1047, 1062, 1068, 1068, 1100, 1103, 1116, 1126, 1131, 1147, 1154, 1158, 1163, 1176, 1181, 1204, 1207, 1220, 1229, 1250, 1254, 1261, 1283, 1294, 1298, 1301, 1314, 1322, 1328, 1343, 1348, 1350, 1359, 1368, 1373, 1376, 1382, 1384, 1389, 1398, 1410, 1417, 1421, 1426, 1451, 1478, 1484, 1488, 1490, 1492, 1495, 1496, 1501, 1506, 1508, 1513, 1513, 1520, 1632, 1704, 1744, 2990, 3000, 3007, 3014, 3018, 3020, 3024, 3027, 3035, 3035, 3038, 3048, 3050, 3061, 3070, 3077, 3080, 3081, 3084, 3087, 3092, 3104, 3107, 3118, 3130, 3174, 3499, 3561, 3710, 3787, 3858
Zero-point energy: 1273 kJ/mol
Entropy at 298.15 K (vibrations below 60 cm^-1 counted as 60): 705.5 J/(mol K)
Rotational constants (GHz): 0.442, 0.094, 0.090

**CC[C@@]1(B(O)O/C=C\[C@@H]2CCC[C@@](CO)(C(N)=O)C2)CCCNC1, C17H31BN2O4**

Frequencies (harmonic, cm-1): 14, 20, 38, 43, 50, 60, 70, 76, 100, 104, 137, 149, 168, 178, 200, 210, 224, 250, 261, 265, 278, 293, 301, 330, 339, 357, 367, 380, 395, 399, 414, 433, 441, 461, 490, 497, 524, 555, 563, 583, 603, 604, 653, 671, 692, 718, 774, 778, 782, 791, 797, 802, 829, 859, 887, 894, 907, 917, 943, 950, 950, 954, 961, 975, 998, 1015, 1030, 1043, 1057, 1069, 1074, 1082, 1097, 1105, 1127, 1131, 1136, 1141, 1156, 1160, 1166, 1176, 1192, 1211, 1212, 1223, 1250, 1266, 1277, 1281, 1291, 1303, 1305, 1318, 1319, 1329, 1342, 1351, 1354, 1363, 1368, 1374, 1378, 1385, 1390, 1398, 1415, 1417, 1423, 1428, 1434, 1448, 1480, 1483, 1485, 1491, 1492, 1496, 1497, 1500, 1507, 1513, 1514, 1516, 1521, 1629, 1703, 1740, 2914, 2937, 2996, 3006, 3008, 3027, 3035, 3042, 3045, 3047, 3049, 3055, 3062, 3063, 3073, 3080, 3085, 3087, 3088, 3100, 3111, 3114, 3116, 3119, 3145, 3174, 3515, 3564, 3715, 3813, 3862
Zero-point energy: 1275 kJ/mol
Entropy at 298.15 K (vibrations below 60 cm^-1 counted as 60): 700.4 J/(mol K)
Rotational constants (GHz): 0.389, 0.171, 0.149

**CC[C@@]1(Br)C[C@@](CCO)(SC)C[C@@H](C=O)CN1, C12H22BrNO2S**

Frequencies (harmonic, cm-1): 34, 51, 71, 84, 98, 110, 116, 135, 140, 159, 171, 186, 190, 218, 223, 242, 256, 267, 289, 294, 319, 346, 351, 380, 390, 433, 456, 476, 494, 570, 634, 662, 703, 713, 743, 783, 808, 820, 863, 878, 893, 943, 956, 962, 972, 976, 1004, 1014, 1053, 1063, 1085, 1099, 1115, 1132, 1133, 1146, 1168, 1203, 1242, 1256, 1268, 1282, 1297, 1307, 1321, 1342, 1350, 1353, 1363, 1368, 1374, 1386, 1402, 1410, 1418, 1436, 1455, 1467, 1476, 1483, 1485, 1492, 1495, 1508, 1512, 1519, 1531, 1545, 1775, 2951, 3015, 3018, 3036, 3038, 3044, 3047, 3048, 3056, 3066, 3070, 3092, 3099, 3099, 3110, 3114, 3116, 3129, 3132, 3140, 3598, 3851
Zero-point energy: 878 kJ/mol
Entropy at 298.15 K (vibrations below 60 cm^-1 counted as 60): 606.2 J/(mol K)
Rotational constants (GHz): 0.367, 0.263, 0.213